Bond lengths and angles of CS(=O)(=O)C/C=C\c1cccc(C(N)=O)c1, calculated (isolated molecules, atoms numbered as in the SMILES, hydrogens last)

bond	length (Å)
C1-S2	1.766
S2=O3	1.432
S2=O4	1.441
S2-C5	1.788
C5-C6	1.496
C6=C7	1.340
C7-C8	1.472
C8:C9	1.397
C9:C10	1.390
C10:C11	1.390
C11:C12	1.393
C12-C13	1.500
C13-N14	1.357
C13=O15	1.219
C12:C16	1.391
C16:C8	1.395

angle	value (degrees)
C1-S2-O3	108.7
C1-S2-O4	107.2
C1-S2-C5	102.8
O3-S2-O4	119.4
O3-S2-C5	108.3
O4-S2-C5	109.2
S2-C5-C6	112.4
C5-C6-C7	125.3
C6-C7-C8	125.9
C7-C8-C9	121.1
C7-C8-C16	120.1
C9-C8-C16	118.8
C8-C9-C10	120.2
C9-C10-C11	120.4